Molecules in contact (calculated, gas phase, best geometry found, against the relaxed molecules far apart, from a machine-learned potential, ±0.4 kJ/mol):

pair,energy gained on contact (kJ/mol)
O=C(O)CCS with Cl,24.1